Isomers, computed (gas phase, 298.15 K):

**C6H11ClO (±0.8 kJ/mol)**

isomer: ΔH relative to the lowest isomer listed (kJ/mol)
OCC[C@H]1CC[C@H]1Cl: 8.4
OCC[C@H]1CC[C@@H]1Cl: 0.0

**C12H14O (±1 kJ/mol)**

C=C(/C=C\c1ccc(C)cc1)OC: 23.1
C=C(/C=C/c1ccc(C)cc1)OC: 0.0

**C8H8O2S (±2 kJ/mol)**

C=COC(=O)Cc1cccs1: 109.8
O=CCCC(=O)c1cccs1: 84.0
CC(=O)/C=C(\O)c1cccs1: 53.8
O=C(O)[C@H](S)c1ccccc1: 0.0

**C3H8N2O2S (±0.8 kJ/mol)**

C[S@](=O)C[C@@H](N)N=O: 0.8
C[S@](=O)C[C@H](N)N=O: 0.0

**C15H22N2OS2 (±4 kJ/mol)**

C(#C[C@]12CCO[C@H]1CSCN2)[C@@H]1SCC[C@H]2CCN[C@H]21: 264.6
OCC[C@]12CSCC[C@]1(/C=C/c1cc[nH]c1)CNCS2: 130.7
c1cncc(CS[C@H]2CCN[C@@H]3CCOCC[C@H]3S2)c1: 127.9
OCCCN(c1cccnc1)[C@]12CCS[C@H]1CCSC2: 113.2
NCc1cnccc1CC[C@H]1SCO[C@@H]2CSCC[C@@H]21: 76.0
Oc1nsc(CC/C=C\[C@H]2CSC[C@H]3CCCC[C@H]32)n1: 17.0
Cc1ncc(CS[C@H]2CC[C@@H]3CSC[C@@H]32)c(CN)c1O: 0.0

**C11H11NO2 (±1 kJ/mol)**

CO/C=C(/O)Cc1ccc(C#N)cc1: 15.0
CO/C=C(\O)Cc1ccc(C#N)cc1: 0.0

**C7H9NO (±1.7 kJ/mol)**

COc1ccc(C)nc1: 88.1
COc1ccncc1C: 79.4
Cc1cnccc1CO: 63.5
Cc1ccncc1CO: 60.4
Cc1ccc(CO)nc1: 47.1
CCc1ccncc1O: 44.8
Cc1cccc(CO)n1: 38.6
CCc1cccc(O)n1: 0.0

**C18H20N4O2 (±1.4 kJ/mol)**

NC(=O)[C@H]1CN[C@](C=O)(CCc2ccccc2)Cc2cncnc21: 6.6
NC(=O)[C@H]1CN[C@@](C=O)(CCc2ccccc2)Cc2cncnc21: 0.0